Bond strengths (computed, gas phase, 298.15 K, ±2 kJ/mol)

C=Cc1cccc(C=CCN)c1

bond: radicals formed | bond dissociation enthalpy (kJ/mol)
C-N: [CH2]C=Cc1cccc(C=C)c1 + [NH2] | 277.9
C-H: C=Cc1cccc(C=C[CH]N)c1 + [H] | 309.2
C-C: [CH]=Cc1cccc(C=C)c1 + [CH2]N | 391.9
N-H: C=Cc1cccc(C=CC[NH])c1 + [H] | 419.8
C-H: C=[C]c1cccc(C=CCN)c1 + [H] | 431.5
C-H: C=Cc1cccc([C]=CCN)c1 + [H] | 435.4
C-H: C=Cc1cccc(C=[C]CN)c1 + [H] | 451.3
C-H: [CH]=Cc1cccc(C=CCN)c1 + [H] | 463.9
C-H: C=Cc1[c]c(C=CCN)ccc1 + [H] | 470.2
C-H: C=Cc1[c]ccc(C=CCN)c1 + [H] | 470.5
C-H: C=Cc1cc[c]c(C=CCN)c1 + [H] | 470.6
C-H: C=Cc1c[c]cc(C=CCN)c1 + [H] | 471.1
C-C: [CH]=C + NCC=Cc1c[c]ccc1 | 484.6
C-C: C=Cc1c[c]ccc1 + [CH]=CCN | 488.1

C=Cc1cccc(C=CCOC)c1

C-O: [CH2]C=Cc1cccc(C=C)c1 + C[O] | 275.9
C-H: C=Cc1cccc(C=C[CH]OC)c1 + [H] | 319.0
C-O: C=Cc1cccc(C=CC[O])c1 + [CH3] | 351.6
C-H: [CH2]OCC=Cc1cccc(C=C)c1 + [H] | 402.4
C-C: [CH]=Cc1cccc(C=C)c1 + [CH2]OC | 407.0
C-H: C=[C]c1cccc(C=CCOC)c1 + [H] | 432.1
C-H: C=Cc1cccc([C]=CCOC)c1 + [H] | 435.6
C-H: C=Cc1cccc(C=[C]COC)c1 + [H] | 457.0
C-H: [CH]=Cc1cccc(C=CCOC)c1 + [H] | 464.1
C-H: C=Cc1[c]c(C=CCOC)ccc1 + [H] | 470.6
C-H: C=Cc1[c]ccc(C=CCOC)c1 + [H] | 470.6
C-H: C=Cc1c[c]cc(C=CCOC)c1 + [H] | 471.1
C-H: C=Cc1cc[c]c(C=CCOC)c1 + [H] | 471.2
C-C: [CH]=C + COCC=Cc1c[c]ccc1 | 484.6
C-C: C=Cc1c[c]ccc1 + [CH]=CCOC | 488.7

C=Cc1cccc(C=COC(F)(F)F)c1

C-O: C=Cc1cccc(C=C[O])c1 + F[C](F)F | 301.4
C-H: C=[C]c1cccc(C=COC(F)(F)F)c1 + [H] | 433.3
C-H: C=Cc1cccc([C]=COC(F)(F)F)c1 + [H] | 442.7
C-O: [CH]=Cc1cccc(C=C)c1 + [O]C(F)(F)F | 456.7
C-H: [CH]=Cc1cccc(C=COC(F)(F)F)c1 + [H] | 464.2
C-H: C=Cc1[c]c(C=COC(F)(F)F)ccc1 + [H] | 467.5
C-H: C=Cc1cccc(C=[C]OC(F)(F)F)c1 + [H] | 470.9
C-H: C=Cc1[c]ccc(C=COC(F)(F)F)c1 + [H] | 470.9
C-H: C=Cc1c[c]cc(C=COC(F)(F)F)c1 + [H] | 472.0
C-H: C=Cc1cc[c]c(C=COC(F)(F)F)c1 + [H] | 473.8
C-C: [CH]=C + FC(F)(F)OC=Cc1c[c]ccc1 | 485.2
C-C: C=Cc1c[c]ccc1 + [CH]=COC(F)(F)F | 499.4
C-F: C=Cc1cccc(C=CO[C](F)F)c1 + [F] | 534.5

C=Cc1cccc(CC#N)c1

C-H: C=Cc1cccc([CH]C#N)c1 + [H] | 341.7
C-C: C=Cc1c[c]ccc1 + [CH2]C#N | 395.9
C-H: C=[C]c1cccc(CC#N)c1 + [H] | 430.1
C-C: [CH2]c1cccc(C=C)c1 + [C]#N | 447.6
C-H: [CH]=Cc1cccc(CC#N)c1 + [H] | 464.5
C-H: C=Cc1[c]c(CC#N)ccc1 + [H] | 467.4
C-H: C=Cc1[c]ccc(CC#N)c1 + [H] | 471.2
C-H: C=Cc1c[c]cc(CC#N)c1 + [H] | 472.7
C-H: C=Cc1cc[c]c(CC#N)c1 + [H] | 474.9
C-C: [CH]=C + N#CCc1c[c]ccc1 | 483.0

C=Cc1cccc(CC(C)=O)c1

C-C: [CH2]c1cccc(C=C)c1 + C[C]=O | 297.9
C-H: C=Cc1cccc([CH]C(C)=O)c1 + [H] | 351.1
C-C: C=Cc1cccc(C[C]=O)c1 + [CH3] | 357.0
C-H: [CH2]C(=O)Cc1cccc(C=C)c1 + [H] | 403.0
C-C: C=Cc1c[c]ccc1 + [CH2]C(C)=O | 405.7
C-H: C=[C]c1cccc(CC(C)=O)c1 + [H] | 431.5
C-H: [CH]=Cc1cccc(CC(C)=O)c1 + [H] | 465.0
C-H: C=Cc1[c]c(CC(C)=O)ccc1 + [H] | 469.5
C-H: C=Cc1[c]ccc(CC(C)=O)c1 + [H] | 470.5
C-H: C=Cc1c[c]cc(CC(C)=O)c1 + [H] | 471.0
C-H: C=Cc1cc[c]c(CC(C)=O)c1 + [H] | 472.8
C-C: [CH]=C + CC(=O)Cc1c[c]ccc1 | 485.2

C=Cc1cccc(CO)c1

C-O: [CH2]c1cccc(C=C)c1 + [OH] | 340.0
C-H: C=Cc1cccc([CH]O)c1 + [H] | 347.9
C-C: C=Cc1c[c]ccc1 + [CH2]O | 414.4
C-H: C=[C]c1cccc(CO)c1 + [H] | 436.3
O-H: C=Cc1cccc(C[O])c1 + [H] | 439.7
C-H: [CH]=Cc1cccc(CO)c1 + [H] | 468.3
C-H: C=Cc1[c]ccc(CO)c1 + [H] | 470.0
C-H: C=Cc1c[c]cc(CO)c1 + [H] | 471.0
C-H: C=Cc1[c]c(CO)ccc1 + [H] | 472.4
C-H: C=Cc1cc[c]c(CO)c1 + [H] | 472.5
C-C: [CH]=C + OCc1c[c]ccc1 | 484.2

C=Cc1cccc(Cl)c1

C-Cl: C=Cc1c[c]ccc1 + [Cl] | 405.2
C-H: C=[C]c1cccc(Cl)c1 + [H] | 432.6
C-H: [CH]=Cc1cccc(Cl)c1 + [H] | 464.6
C-H: C=Cc1c[c]cc(Cl)c1 + [H] | 472.2
C-H: C=Cc1[c]ccc(Cl)c1 + [H] | 472.4
C-H: C=Cc1[c]c(Cl)ccc1 + [H] | 476.6
C-H: C=Cc1cc[c]c(Cl)c1 + [H] | 480.3
C-C: [CH]=C + Clc1c[c]ccc1 | 485.2

C=Cc1cccc(N(C)C)c1

C-N: C=Cc1cccc([N]C)c1 + [CH3] | 291.5
C-H: [CH2]N(C)c1cccc(C=C)c1 + [H] | 376.6
C-N: C=Cc1c[c]ccc1 + C[N]C | 394.7
C-H: C=[C]c1cccc(N(C)C)c1 + [H] | 433.3
C-H: [CH]=Cc1cccc(N(C)C)c1 + [H] | 463.3
C-H: C=Cc1[c]c(N(C)C)ccc1 + [H] | 463.6
C-H: C=Cc1cc[c]c(N(C)C)c1 + [H] | 466.0
C-H: C=Cc1c[c]cc(N(C)C)c1 + [H] | 469.2
C-H: C=Cc1[c]ccc(N(C)C)c1 + [H] | 473.8
C-C: [CH]=C + CN(C)c1c[c]ccc1 | 482.9